Reaction energies (computed, isolated molecules, 298.15 K, ±0.5 kcal/mol)

reaction	type	ΔH (kcal/mol)
O=NOCc1ccco1 + O = OCc1ccco1 + O=NO	hydrolysis of the nitrite	4.7
C#CCCOO + C = C#CC + CCOO	exchange of groups with methane	1.7
C=C(C)COO + Br = CC(CBr)COO	addition of hydrogen bromide to the C=C bond	-16.4
C=CCCOO + [H][H] = C=CCCO + O	reduction of the hydroperoxide with hydrogen	-76.3